Conformers (computed, isolated molecules, atoms numbered as in the SMILES, hydrogens last, machine-learned potential, ±0.1 kcal/mol):

C[C@H](COC(F)(F)F)c1noc(Br)n1

conformer: shape, ΔE (kcal/mol)
- 1: C1-C2-C3-O4 177°; C2-C3-O4-C5 173°; C3-O4-C5-F6 58°; C1-C2-C9-N10 -113°, 0.00
- 2: C1-C2-C3-O4 64°; C2-C3-O4-C5 -175°; C3-O4-C5-F6 61°; C1-C2-C9-N10 -112°, 0.35
- 3: C1-C2-C3-O4 -179°; C2-C3-O4-C5 -100°; C3-O4-C5-F6 55°; C1-C2-C9-N10 -114°, 0.60
- 4: C1-C2-C3-O4 58°; C2-C3-O4-C5 101°; C3-O4-C5-F6 -176°; C1-C2-C9-N10 -119°, 0.94

COC(=O)[C@H]1CCc2cccc(OC[C@H]3NCC[C@@]3(F)C(=O)O)c21

- 1: C1-O2-C3-O4 -3°; O2-C3-C5-C6 72°; C11-C12-O13-C14 7°; C12-O13-C14-C15 172°; O13-C14-C15-N16 170°; hydrogen bond O23-H···O4 1.80 Å, 0.00
- 2: C1-O2-C3-O4 2°; O2-C3-C5-C6 -40°; C11-C12-O13-C14 -8°; C12-O13-C14-C15 -179°; O13-C14-C15-N16 -53°, 4.99
- 3: C1-O2-C3-O4 1°; O2-C3-C5-C6 109°; C11-C12-O13-C14 -6°; C12-O13-C14-C15 175°; O13-C14-C15-N16 165°; hydrogen bond O23-H···O4 1.93 Å, 5.57
- 4: C1-O2-C3-O4 1°; O2-C3-C5-C6 -54°; C11-C12-O13-C14 -11°; C12-O13-C14-C15 -169°; O13-C14-C15-N16 -79°, 6.21
- 5: C1-O2-C3-O4 1°; O2-C3-C5-C6 -56°; C11-C12-O13-C14 -1°; C12-O13-C14-C15 177°; O13-C14-C15-N16 65°, 8.67

COC(=O)[C@H]1CCc2cccc(OC[C@@H]3NCC[C@@]3(F)C(=O)O)c21

- 1: C1-O2-C3-O4 3°; O2-C3-C5-C6 -74°; C11-C12-O13-C14 -13°; C12-O13-C14-C15 -166°; O13-C14-C15-N16 -176°; hydrogen bond O23-H···O4 1.86 Å, 0.00
- 2: C1-O2-C3-O4 2°; O2-C3-C5-C6 -74°; C11-C12-O13-C14 -16°; C12-O13-C14-C15 174°; O13-C14-C15-N16 174°; hydrogen bond O23-H···O4 1.86 Å, 2.28
- 3: C1-O2-C3-O4 0°; O2-C3-C5-C6 114°; C11-C12-O13-C14 39°; C12-O13-C14-C15 89°; O13-C14-C15-N16 -74°; hydrogen bond N16-H···O4 2.21 Å, 5.61
- 4: C1-O2-C3-O4 4°; O2-C3-C5-C6 -65°; C11-C12-O13-C14 3°; C12-O13-C14-C15 173°; O13-C14-C15-N16 -79°, 6.27
- 5: C1-O2-C3-O4 3°; O2-C3-C5-C6 -70°; C11-C12-O13-C14 -38°; C12-O13-C14-C15 -86°; O13-C14-C15-N16 -161°, 7.32

CC(=O)N[C@H]1C[C@H](N)[C@H](CN)[C@H]1C#N

- 1: C1-C2-N4-C5 168°; C2-N4-C5-C6 169°; C6-C7-N8-H23 59°; C7-C9-C10-N11 53°; C9-C10-N11-H28 64°, 0.00
- 2: C1-C2-N4-C5 -169°; C2-N4-C5-C6 -62°; C6-C7-N8-H23 59°; C7-C9-C10-N11 52°; C9-C10-N11-H28 60°, 0.25
- 3: C1-C2-N4-C5 -178°; C2-N4-C5-C6 83°; C6-C7-N8-H23 172°; C7-C9-C10-N11 54°; C9-C10-N11-H28 -178°, 0.47
- 4: C1-C2-N4-C5 166°; C2-N4-C5-C6 166°; C6-C7-N8-H23 177°; C7-C9-C10-N11 -179°; C9-C10-N11-H28 -64°, 1.79